## Calculated geometry and vibrations of C1CC[C@H]2NCc3nnsc3[C@H]2CC1, C10H15N3S (isolated molecules, Å, at the energy minimum)

Frequencies (harmonic, cm-1): 64, 97, 127, 186, 203, 240, 262, 307, 328, 355, 363, 386, 446, 498, 519, 558, 579, 602, 637, 672, 745, 762, 800, 828, 845, 867, 907, 918, 976, 984, 1009, 1028, 1034, 1055, 1084, 1100, 1134, 1148, 1168, 1181, 1208, 1222, 1242, 1256, 1285, 1289, 1304, 1307, 1332, 1336, 1349, 1369, 1381, 1392, 1396, 1406, 1407, 1434, 1489, 1490, 1494, 1495, 1503, 1505, 1512, 1574, 2924, 2962, 3014, 3019, 3022, 3024, 3029, 3039, 3065, 3068, 3073, 3076, 3083, 3094, 3531
Zero-point energy: 6.757 eV
Entropy at 298.15 K (vibrations below 60 cm^-1 counted as 60): 441.3 J/(mol K)
Rotational constants (GHz): 1.216, 0.449, 0.352

29
C1CC[C@H]2NCc3nnsc3[C@H]2CC1
H -1.8470 0.1550 1.2043
N 1.9755 -3.2153 -1.6861
H 1.4153 0.7998 -0.1989
C 0.4163 -2.8822 0.2468
C -0.4186 0.7467 -1.3002
H -0.8815 -0.0115 2.6549
H -1.1689 2.7064 -1.7424
C -1.2102 2.5390 0.3862
H -2.2677 2.2610 0.3527
H 1.0716 -3.1681 1.0817
N -0.5194 -1.8209 0.5960
H 0.4947 2.0418 1.6313
H -1.0659 -2.0973 1.4011
C 0.6577 0.0519 -0.4510
H 1.0249 -0.6941 1.5115
C -0.8527 0.3392 1.6206
S 2.3719 -0.9355 -2.5369
H -0.1387 0.6629 -2.3514
H 0.4178 2.6928 -1.0080
H -0.1348 -3.7683 -0.0646
C 0.1396 -0.5451 0.8718
H -1.0018 2.2866 2.4950
C -0.5723 2.2284 -0.9631
H -1.3637 0.2096 -1.1902
N 2.6257 -2.6055 -2.6128
C -0.5804 1.8433 1.5918
H -1.1808 3.6196 0.5396
C 1.2503 -2.3847 -0.8841
C 1.3431 -1.0555 -1.1954